## Calculated bonds broken and formed (gas phase, 298.15 K, bond dissociation enthalpies in kJ/mol, from a machine-learned potential, ±2 kJ/mol)

NCc1cc(Cc2ccccc2)no1 + [H][H] -> NCc1ccno1 + Cc1ccccc1; broken C-C in NCc1cc(Cc2ccccc2)no1 405.7, H-H in [H][H] 435.4; formed C-H in NCc1ccno1 488.0, C-H in Cc1ccccc1 374.7; ΔH 841.1 - 862.7 = -21.6 kJ/mol

CC(=O)CCC(=O)ON=Cc1ccc(C)cc1 + C -> Cc1ccc(C)cc1 + C=NOC(=O)CCC(C)=O; broken C-C in CC(=O)CCC(=O)ON=Cc1ccc(C)cc1 473.3, C-H in C 438.0; formed C-C in Cc1ccc(C)cc1 431.9, C-H in C=NOC(=O)CCC(C)=O 438.5; ΔH 911.3 - 870.4 = 40.9 kJ/mol

CC(=O)c1ccc2ccc(Br)cc2n1 + ClCl -> Cl + CC(=O)c1ccc2ccc(Br)c(Cl)c2n1; broken H-C in CC(=O)c1ccc2ccc(Br)cc2n1 486.1, Cl-Cl in ClCl 242.0; formed H-Cl in Cl 431.1, C-Cl in CC(=O)c1ccc2ccc(Br)c(Cl)c2n1 404.5; ΔH 728.1 - 835.6 = -107.5 kJ/mol

C=NC(=O)CS(C)(=O)=O + N -> CS(N)(=O)=O + C=NC(C)=O; broken S-C in C=NC(=O)CS(C)(=O)=O 275.3, N-H in N 448.6; formed S-N in CS(N)(=O)=O 328.2, C-H in C=NC(C)=O 405.3; ΔH 723.9 - 733.5 = -9.6 kJ/mol

CCNC + CCl -> CNC(C)C + Cl; broken C-H in CCNC 382.9, C-Cl in CCl 349.7; formed C-C in CNC(C)C 343.4, H-Cl in Cl 431.1; ΔH 732.6 - 774.5 = -41.9 kJ/mol